## Bond strengths (computed, gas phase, 298.15 K, some bonds left out, ±2 kJ/mol)

### COC(=O)CSCC(C)=O

bond: radicals formed | bond dissociation enthalpy (kJ/mol)
- C-S: COC(=O)C[S] + [CH2]C(C)=O | 292
- C-S: [CH2]C(=O)OC + CC(=O)C[S] | 294
- C-C: [CH2]SCC(=O)OC + C[C]=O | 322
- C-C: COC(=O)CSC[C]=O + [CH3] | 354
- C-H: COC(=O)CS[CH]C(C)=O + [H] | 355
- C-C: CO[C]=O + [CH2]SCC(C)=O | 358
- C-H: COC(=O)[CH]SCC(C)=O + [H] | 359
- C-H: [CH2]C(=O)CSCC(=O)OC + [H] | 402
- C-O: C[O] + CC(=O)CSC[C]=O | 415
- C-H: [CH2]OC(=O)CSCC(C)=O + [H] | 417

### COC(=O)CSCC(N)=O

- C-S: [CH2]C(=O)OC + NC(=O)C[S] | 295
- C-S: COC(=O)C[S] + [CH2]C(N)=O | 308
- C-C: [CH2]SCC(=O)OC + N[C]=O | 344
- C-H: COC(=O)[CH]SCC(N)=O + [H] | 361
- C-C: CO[C]=O + [CH2]SCC(N)=O | 363
- C-H: COC(=O)CS[CH]C(N)=O + [H] | 385
- C-H: [CH2]OC(=O)CSCC(N)=O + [H] | 418
- C-N: COC(=O)CSC[C]=O + [NH2] | 419
- C-O: C[O] + NC(=O)CSC[C]=O | 423
- N-H: COC(=O)CSCC([NH])=O + [H] | 475

### COC(=O)CSCCN

- C-S: [CH2]C(=O)OC + NCC[S] | 285
- C-S: COC(=O)C[S] + [CH2]CN | 317
- C-C: [CH2]SCC(=O)OC + [CH2]N | 317
- C-O: [CH3] + NCCSCC([O])=O | 352
- C-C: CO[C]=O + [CH2]SCCN | 354
- C-H: COC(=O)[CH]SCCN + [H] | 357
- C-N: [CH2]CSCC(=O)OC + [NH2] | 358
- C-H: COC(=O)CSC[CH]N + [H] | 374
- C-H: COC(=O)CS[CH]CN + [H] | 392
- C-O: C[O] + NCCSC[C]=O | 413
- C-H: [CH2]OC(=O)CSCCN + [H] | 417
- N-H: COC(=O)CSCC[NH] + [H] | 421

### COC(=O)CSCN

- C-S: [CH2]C(=O)OC + NC[S] | 293
- C-S: COC(=O)C[S] + [CH2]N | 295
- C-N: [CH2]SCC(=O)OC + [NH2] | 341
- C-C: CO[C]=O + [CH2]SCN | 359
- C-O: [CH3] + NCSCC([O])=O | 363
- C-H: COC(=O)[CH]SCN + [H] | 364
- C-H: COC(=O)CS[CH]N + [H] | 376
- C-H: [CH2]OC(=O)CSCN + [H] | 417
- C-O: C[O] + NCSC[C]=O | 421
- N-H: COC(=O)CSC[NH] + [H] | 428

### COC(=O)CSCN(C)C

- C-S: [CH2]C(=O)OC + CN(C)C[S] | 288
- C-S: COC(=O)C[S] + [CH2]N(C)C | 289
- C-N: [CH2]SCC(=O)OC + C[N]C | 313
- C-N: C[N]CSCC(=O)OC + [CH3] | 336
- C-O: [CH3] + CN(C)CSCC([O])=O | 354
- C-C: CO[C]=O + [CH2]SCN(C)C | 358
- C-H: COC(=O)[CH]SCN(C)C + [H] | 367
- C-H: COC(=O)CS[CH]N(C)C + [H] | 374
- C-H: [CH2]N(C)CSCC(=O)OC + [H] | 384
- C-H: [CH2]OC(=O)CSCN(C)C + [H] | 416
- C-O: C[O] + CN(C)CSC[C]=O | 419

### COC(=O)CSCO

- C-S: [CH2]C(=O)OC + OC[S] | 298
- C-S: COC(=O)C[S] + [CH2]O | 315
- C-H: COC(=O)[CH]SCO + [H] | 355
- C-C: CO[C]=O + [CH2]SCO | 367
- C-H: COC(=O)CS[CH]O + [H] | 378
- C-O: [CH2]SCC(=O)OC + [OH] | 379
- C-H: [CH2]OC(=O)CSCO + [H] | 419
- C-O: C[O] + O=[C]CSCO | 423
- O-H: COC(=O)CSC[O] + [H] | 449

### COC(=O)CSCOC(C)=O

- C-S: [CH2]C(=O)OC + CC(=O)OC[S] | 289
- C-S: COC(=O)C[S] + [CH2]OC(C)=O | 311
- C-O: [CH2]SCC(=O)OC + CC([O])=O | 342
- C-C: CO[C]=O + [CH2]SCOC(C)=O | 361
- C-O: [CH3] + CC(=O)OCSCC([O])=O | 361
- C-H: COC(=O)[CH]SCOC(C)=O + [H] | 366
- C-C: COC(=O)CSCO[C]=O + [CH3] | 396
- C-H: COC(=O)CS[CH]OC(C)=O + [H] | 400
- C-O: COC(=O)CSC[O] + C[C]=O | 412
- C-H: [CH2]C(=O)OCSCC(=O)OC + [H] | 412
- C-O: C[O] + CC(=O)OCSC[C]=O | 415
- C-H: [CH2]OC(=O)CSCOC(C)=O + [H] | 417

### COC(=O)CSCS(C)(=O)=O

- C-S: [CH2]SCC(=O)OC + C[S](=O)=O | 276
- C-S: [CH2]C(=O)OC + CS(=O)(=O)C[S] | 302
- C-S: COC(=O)CSC[S](=O)=O + [CH3] | 304
- C-S: COC(=O)C[S] + [CH2]S(C)(=O)=O | 330
- C-C: CO[C]=O + [CH2]SCS(C)(=O)=O | 366
- C-O: [CH3] + CS(=O)(=O)CSCC([O])=O | 372
- C-H: COC(=O)[CH]SCS(C)(=O)=O + [H] | 376
- C-H: COC(=O)CS[CH]S(C)(=O)=O + [H] | 388
- C-O: C[O] + CS(=O)(=O)CSC[C]=O | 418
- C-H: [CH2]OC(=O)CSCS(C)(=O)=O + [H] | 419
- C-H: [CH2]S(=O)(=O)CSCC(=O)OC + [H] | 440